Conformers, calculated (isolated molecules, atoms numbered as in the SMILES, hydrogens last, from a machine-learned potential, ±0.1 kcal/mol)

**NC/C=C\C(=O)CCl**

conformer: shape | ΔE (kcal/mol)
- 1: H9-N1-C2-C3 73°; N1-C2-C3-C4 -158°; C3-C4-C5-O6 -14°; C4-C5-C7-Cl8 -49° | 0.00
- 2: H9-N1-C2-C3 -64°; N1-C2-C3-C4 81°; C3-C4-C5-O6 -19°; C4-C5-C7-Cl8 -49° | 0.09
- 3: H9-N1-C2-C3 -72°; N1-C2-C3-C4 170°; C3-C4-C5-O6 7°; C4-C5-C7-Cl8 -56° | 0.14
- 4: H9-N1-C2-C3 171°; N1-C2-C3-C4 175°; C3-C4-C5-O6 3°; C4-C5-C7-Cl8 -51° | 0.15
- 5: H9-N1-C2-C3 -74°; N1-C2-C3-C4 88°; C3-C4-C5-O6 -21°; C4-C5-C7-Cl8 -49° | 0.27

**C=C[C@H](C#CC)C[C@@H](C=C)C(C)C**

- 1: C1-C2-C3-C4 -124°; C2-C3-C7-C8 -175°; C3-C7-C8-C9 68°; C7-C8-C9-C10 -117°; C7-C8-C11-C12 173° | 0.00
- 2: C1-C2-C3-C4 -124°; C2-C3-C7-C8 -178°; C3-C7-C8-C9 60°; C7-C8-C9-C10 -112°; C7-C8-C11-C12 58° | 0.02
- 3: C1-C2-C3-C4 -118°; C2-C3-C7-C8 -60°; C3-C7-C8-C9 178°; C7-C8-C9-C10 -118°; C7-C8-C11-C12 -58° | 0.91
- 4: C1-C2-C3-C4 -124°; C2-C3-C7-C8 -174°; C3-C7-C8-C9 73°; C7-C8-C9-C10 12°; C7-C8-C11-C12 70° | 0.99
- 5: C1-C2-C3-C4 7°; C2-C3-C7-C8 -56°; C3-C7-C8-C9 -178°; C7-C8-C9-C10 -118°; C7-C8-C11-C12 -59° | 1.25

**CS(=O)(=O)CC(=O)[SiH3]**

- 1: C1-S2-C5-C6 -71°; S2-C5-C6-O7 102° | 0.00
- 2: C1-S2-C5-C6 -176°; S2-C5-C6-O7 -125° | 2.35

**c1ccc(OCc2ccc3nonc3c2)cc1**

- 1: C3-C4-O5-C6 -178°; C4-O5-C6-C7 -78°; O5-C6-C7-C8 172° | 0.00
- 2: C3-C4-O5-C6 179°; C4-O5-C6-C7 -72°; O5-C6-C7-C8 -36° | 0.01
- 3: C3-C4-O5-C6 3°; C4-O5-C6-C7 -74°; O5-C6-C7-C8 -36° | 0.04
- 4: C3-C4-O5-C6 177°; C4-O5-C6-C7 -176°; O5-C6-C7-C8 54° | 0.14

**CS[C@H]1CO[C@H](C(=O)O)C1**

- 1: C1-S2-C3-C4 176°; O5-C6-C7-O8 -173°; C6-C7-O9-H18 -1°; hydrogen bond O9-H···O5 1.91 Å | 0.00
- 2: C1-S2-C3-C4 71°; O5-C6-C7-O8 -175°; C6-C7-O9-H18 -1°; hydrogen bond O9-H···O5 1.90 Å | 0.11
- 3: C1-S2-C3-C4 177°; O5-C6-C7-O8 177°; C6-C7-O9-H18 3°; hydrogen bond O9-H···O5 1.91 Å | 0.47
- 4: C1-S2-C3-C4 70°; O5-C6-C7-O8 -179°; C6-C7-O9-H18 2°; hydrogen bond O9-H···O5 1.91 Å | 0.83
- 5: C1-S2-C3-C4 -69°; O5-C6-C7-O8 -173°; C6-C7-O9-H18 -1°; hydrogen bond O9-H···O5 1.90 Å | 0.89

**CS[C@H]1CO[C@@H](C(=O)O)C1**

- 1: C1-S2-C3-C4 69°; O5-C6-C7-O8 -178°; C6-C7-O9-H18 -2°; hydrogen bond O9-H···O5 1.92 Å | 0.00
- 2: C1-S2-C3-C4 176°; O5-C6-C7-O8 -176°; C6-C7-O9-H18 -3°; hydrogen bond O9-H···O5 1.91 Å | 0.06
- 3: C1-S2-C3-C4 -70°; O5-C6-C7-O8 -179°; C6-C7-O9-H18 -2°; hydrogen bond O9-H···O5 1.91 Å | 0.47
- 4: C1-S2-C3-C4 -57°; O5-C6-C7-O8 -174°; C6-C7-O9-H18 -3°; hydrogen bond O9-H···O5 1.92 Å | 0.87
- 5: C1-S2-C3-C4 71°; O5-C6-C7-O8 -145°; C6-C7-O9-H18 178° | 1.06